## Heats of reaction, calculated (isolated molecules, 298.15 K, ±2 kJ/mol)

reaction: heat of reaction (kJ/mol) | Gibbs energy of reaction (kJ/mol) | log10 K
- CSCC=NCF + ClCl -> FCN=CCSCCl + Cl: -114 | -110 | 19.3
- CSCC=NCF + ClCl -> CSC(Cl)C=NCF + Cl: -111 | -108 | 18.9
- CSCC=NCF + [H][H] -> CSCCNCF: -100 | -62 | 10.8
- CSCC=NCF + C -> C=NCF + CCSC: 36 | 29 | -5.1